Reaction enthalpies from bond strengths, computed (gas phase, 298.15 K, bond dissociation enthalpies in kJ/mol, ±2 kJ/mol):

c1ccc2cscc2c1 + chlorine (ClCl) -> hydrogen chloride (Cl) + Clc1scc2ccccc12; broken H-C in c1ccc2cscc2c1 496, Cl-Cl in chlorine (ClCl) 242; formed H-Cl in hydrogen chloride (Cl) 431, C-Cl in Clc1scc2ccccc12 414; ΔH 738 - 845 = -107 kJ/mol